Bond dissociation enthalpies, calculated (isolated molecules, 298.15 K, machine-learned potential, ±1.8 kJ/mol)

**C=CCCC(F)Br**

bond: radicals formed, bond dissociation enthalpy (kJ/mol)
C-Br: C=CCC[CH]F + [Br], 298.3
C-C: [CH2]C=C + [CH2]C(F)Br, 313.2
C-H: C=C[CH]CC(F)Br + [H], 360.3
C-C: [CH2]CC=C + F[CH]Br, 391.9
C-H: C=CC[CH]C(F)Br + [H], 410.4
C-H: C=CCC[C](F)Br + [H], 413.6
C-C: [CH]=C + [CH2]CC(F)Br, 422.7
C-H: C=[C]CCC(F)Br + [H], 451.7
C-H: [CH]=CCCC(F)Br + [H], 467.4
C-F: C=CCC[CH]Br + [F], 469.3

**C=CCCCBr**

C-Br: [CH2]CCC=C + [Br], 301.4
C-C: [CH2]C=C + [CH2]CBr, 306.9
C-H: C=C[CH]CCBr + [H], 362.0
C-C: [CH2]CC=C + [CH2]Br, 379.4
C-H: C=CC[CH]CBr + [H], 403.7
C-H: C=CCC[CH]Br + [H], 415.2
C-C: [CH]=C + [CH2]CCBr, 423.0
C-H: C=[C]CCCBr + [H], 450.6
C-H: [CH]=CCCCBr + [H], 466.7

**CC#CC(C)Br**

C-Br: CC#C[CH]C + [Br], 241.7
C-C: CC#C[CH]Br + [CH3], 329.3
C-H: CC#C[C](C)Br + [H], 362.7
C-H: [CH2]C#CC(C)Br + [H], 379.6
C-H: [CH2]C(Br)C#CC + [H], 418.8
C-C: [C]#CC + C[CH]Br, 505.6
C-C: [CH3] + [C]#CC(C)Br, 529.7